## Conformers, calculated (isolated molecules, atoms numbered as in the SMILES, hydrogens last, ±0.4 kJ/mol)

### CS[C@@H]1C[C@H](C(C)=O)C(=O)O1

{"conformer": "1", "shape": "C1-S2-C3-C4 -174°; C4-C5-C6-C7 170°", "relative_energy_kj_per_mol": 0.0}
{"conformer": "2", "shape": "C1-S2-C3-C4 60°; C4-C5-C6-C7 168°", "relative_energy_kj_per_mol": 1.8}
{"conformer": "3", "shape": "C1-S2-C3-C4 58°; C4-C5-C6-C7 168°", "relative_energy_kj_per_mol": 1.8}
{"conformer": "4", "shape": "C1-S2-C3-C4 -53°; C4-C5-C6-C7 -151°", "relative_energy_kj_per_mol": 7.0}
{"conformer": "5", "shape": "C1-S2-C3-C4 -174°; C4-C5-C6-C7 -81°", "relative_energy_kj_per_mol": 7.1}

### CS[C@@H]1C[C@@H](C(C)=O)OC1=O

{"conformer": "1", "shape": "C1-S2-C3-C4 176°; C4-C5-C6-C7 144°", "relative_energy_kj_per_mol": 0.0}
{"conformer": "2", "shape": "C1-S2-C3-C4 -172°; C4-C5-C6-C7 140°", "relative_energy_kj_per_mol": 5.6}
{"conformer": "3", "shape": "C1-S2-C3-C4 71°; C4-C5-C6-C7 136°", "relative_energy_kj_per_mol": 8.0}
{"conformer": "4", "shape": "C1-S2-C3-C4 175°; C4-C5-C6-C7 -83°", "relative_energy_kj_per_mol": 10.0}
{"conformer": "5", "shape": "C1-S2-C3-C4 72°; C4-C5-C6-C7 -93°", "relative_energy_kj_per_mol": 12.0}

### CS[C@@H]1C[C@@H](C(N)=O)C(=O)O1

{"conformer": "1", "shape": "C1-S2-C3-C4 175°; C4-C5-C6-N7 164°; C5-C6-N7-H19 -175°; hydrogen bond N7-H···O10 2.07 Å", "relative_energy_kj_per_mol": 0.0}
{"conformer": "2", "shape": "C1-S2-C3-C4 -174°; C4-C5-C6-N7 171°; C5-C6-N7-H19 -16°; hydrogen bond N7-H···O10 2.25 Å", "relative_energy_kj_per_mol": 4.0}
{"conformer": "3", "shape": "C1-S2-C3-C4 53°; C4-C5-C6-N7 167°; C5-C6-N7-H19 -174°; hydrogen bond N7-H···O10 2.08 Å", "relative_energy_kj_per_mol": 8.7}
{"conformer": "4", "shape": "C1-S2-C3-C4 -74°; C4-C5-C6-N7 160°; C5-C6-N7-H19 -18°; hydrogen bond N7-H···O10 2.05 Å", "relative_energy_kj_per_mol": 12.0}